Calculated conformers of O=C(Nc1ccccc1C(=O)N[C@H]1CCCCN1)c1ncno1 (gas phase, atoms numbered as in the SMILES, hydrogens last, ±0.004 eV)

conformer	shape	energy above the lowest (eV)
1	O1-C2-N3-C4 0°; C2-N3-C4-C5 -14°; C8-C9-C10-O11 -154°; C9-C10-N12-C13 -176°; C10-N12-C13-C14 89°; N12 on C13 equatorial; hydrogen bond N3-H···O11 1.79 Å	0.000
2	O1-C2-N3-C4 -1°; C2-N3-C4-C5 -16°; C8-C9-C10-O11 -136°; C9-C10-N12-C13 26°; C10-N12-C13-C14 106°; N12 on C13 equatorial; hydrogen bond N3-H···O11 1.93 Å	0.080
3	O1-C2-N3-C4 -1°; C2-N3-C4-C5 -10°; C8-C9-C10-O11 -153°; C9-C10-N12-C13 180°; C10-N12-C13-C14 80°; hydrogen bond N3-H···O11 1.83 Å	0.124
4	O1-C2-N3-C4 -1°; C2-N3-C4-C5 15°; C8-C9-C10-O11 151°; C9-C10-N12-C13 179°; C10-N12-C13-C14 77°; hydrogen bond N3-H···O11 1.85 Å	0.134
5	O1-C2-N3-C4 -1°; C2-N3-C4-C5 -8°; C8-C9-C10-O11 -153°; C9-C10-N12-C13 179°; C10-N12-C13-C14 84°; hydrogen bond N3-H···O11 1.82 Å	0.138